## Computed conformers of CC#C[C@H](CN)CC(C)C (isolated molecules, atoms numbered as in the SMILES, hydrogens last, from a machine-learned potential, ±0.1 kcal/mol)

conformer: shape | energy above the lowest (kcal/mol)
1: C3-C4-C5-N6 174°; C4-C5-N6-H17 78°; C3-C4-C7-C8 -56°; C4-C7-C8-C9 -60° | 0.00
2: C3-C4-C5-N6 -63°; C4-C5-N6-H17 54°; C3-C4-C7-C8 180°; C4-C7-C8-C9 58° | 0.01
3: C3-C4-C5-N6 -62°; C4-C5-N6-H17 56°; C3-C4-C7-C8 -83°; C4-C7-C8-C9 61° | 0.81
4: C3-C4-C5-N6 63°; C4-C5-N6-H17 68°; C3-C4-C7-C8 -56°; C4-C7-C8-C9 -61° | 1.37
5: C3-C4-C5-N6 65°; C4-C5-N6-H17 -177°; C3-C4-C7-C8 78°; C4-C7-C8-C9 -61° | 1.49